# Calculated enthalpies of homolysis (isolated molecules, 298.15 K, machine-learned potential, ±0.02 eV)

## C#Cc1nc(S(C)(=O)=O)c[nH]1

bond: radicals formed, enthalpy of homolysis (eV)
C-C: [C]#C + CS(=O)(=O)c1c[nH][c]n1, 6.212
C-H: [C]#Cc1nc(S(C)(=O)=O)c[nH]1 + [H], 5.659
C-H: C#Cc1nc(S(C)(=O)=O)[c][nH]1 + [H], 5.328
C-H: C#Cc1nc(S([CH2])(=O)=O)c[nH]1 + [H], 4.542
N-H: C#CC1=NC(S(C)(=O)=O)=C[N]1 + [H], 4.179
C-S: C#Cc1n[c]c[nH]1 + C[S](=O)=O, 3.758
C-S: C#Cc1nc([S](=O)=O)c[nH]1 + [CH3], 3.199

## COC(Cl)CP(C)C

C-H: [CH2]OC(Cl)CP(C)C + [H], 4.275
C-H: [CH2]P(C)CC(Cl)OC + [H], 4.225
C-H: COC(Cl)[CH]P(C)C + [H], 4.166
C-H: CO[C](Cl)CP(C)C + [H], 4.146
C-O: C[O] + CP(C)C[CH]Cl, 3.792
C-O: [CH3] + CP(C)CC([O])Cl, 3.711
C-C: CO[CH]Cl + [CH2]P(C)C, 3.661
C-Cl: CO[CH]CP(C)C + [Cl], 3.641
C-P: COC(Cl)C[P]C + [CH3], 3.255
C-P: [CH2]C(Cl)OC + C[P]C, 3.196

## NC(=O)c1cnccc1C1CC1

C-H: NC(=O)c1cnc[c]c1C1CC1 + [H], 4.881
N-H: [NH]C(=O)c1cnccc1C1CC1 + [H], 4.833
C-C: NC(=O)c1[c]ccnc1 + [CH]1CC1, 4.780
C-H: NC(=O)c1cnccc1C1[CH]C1 + [H], 4.710
C-H: NC(=O)c1cn[c]cc1C1CC1 + [H], 4.671
C-H: NC(=O)c1[c]nccc1C1CC1 + [H], 4.554
C-C: N[C]=O + [c]1cnccc1C1CC1, 4.269
C-H: NC(=O)c1cnccc1[C]1CC1 + [H], 4.264
C-N: [NH2] + O=[C]c1cnccc1C1CC1, 4.222